Reaction thermochemistry, computed (gas phase, 298.15 K, ±0.8 kcal/mol):

| reaction | heat of reaction (kcal/mol) | ΔG (kcal/mol) |
| --- | --- | --- |
| O=C(NCl)NC(F)(F)F + water (O) ⇌ NCl + O=C(O)NC(F)(F)F | -1.7 | -3.0 |
| O=C(NCl)NC(F)(F)F + water (O) ⇌ NC(F)(F)F + O=C(O)NCl | -3.0 | -4.1 |
| C=CNC(C=C)c1ccc(C#N)cc1 + hydrogen ([H][H]) ⇌ C=CC(NCC)c1ccc(C#N)cc1 | -25.6 | -17.1 |
| C=CNC(C=C)c1ccc(C#N)cc1 + hydrogen chloride (Cl) ⇌ C=CNC(CCCl)c1ccc(C#N)cc1 | -15.5 | -4.3 |
| N#Cc1ccc(C=CC2CC2C#N)cc1 + water (O) ⇌ N#Cc1ccc(C=CC2CC2C(N)=O)cc1 | -20.5 | -9.5 |
| N#Cc1ccc(C=CC2CC2C#N)cc1 + nitric acid (O[N+](=O)[O-]) ⇌ N#Cc1ccc(C=CC2CC2C#N)cc1[N+](=O)[O-] + water (O) | -22.5 | -20.6 |
| CC(C)c1ccc2c(CN)c[nH]c2c1 + nitric acid (O[N+](=O)[O-]) ⇌ CC(C)c1ccc2c(CN)c([N+](=O)[O-])[nH]c2c1 + water (O) | -31.6 | -29.5 |
| CC(C)c1ccc2c(CN)c[nH]c2c1 + chlorine (ClCl) ⇌ CC(C)c1ccc2c(CN)c(Cl)[nH]c2c1 + hydrogen chloride (Cl) | -28.4 | -28.0 |
| O=[N+]([O-])c1cccc(Br)c1 + hydrogen chloride (Cl) ⇌ O=[N+]([O-])c1cccc(Cl)c1 + hydrogen bromide (Br) | 1.0 | 1.0 |
| O=[N+]([O-])c1cccc(Br)c1 + chlorine (ClCl) ⇌ O=[N+]([O-])c1cc(Br)ccc1Cl + hydrogen chloride (Cl) | -21.6 | -21.2 |
| NCC(NC(=O)c1ccccc1)C(N)=O + nitric acid (O[N+](=O)[O-]) ⇌ NCC(NC(=O)c1ccc([N+](=O)[O-])cc1)C(N)=O + water (O) | -29.3 | -27.8 |
| NCC(NC(=O)c1ccccc1)C(N)=O + methane (C) ⇌ acetamide (CC(N)=O) + NCCNC(=O)c1ccccc1 | 10.2 | 5.1 |
| CC(C)(C)CC#CCC(N)=O + hydrogen ([H][H]) ⇌ CC(C)(C)CC=CCC(N)=O | -37.4 | -28.3 |
| CC(C)(C)CC#CCC(N)=O + chlorine (ClCl) ⇌ CC(C)(C)CC#CC(Cl)C(N)=O + hydrogen chloride (Cl) | -23.5 | -22.8 |
| C=CC(NC=Cc1ccc(C#N)cc1)C(=O)OC + methane (C) ⇌ C=CCNC=Cc1ccc(C#N)cc1 + methyl acetate (COC(C)=O) | 4.2 | 0.5 |
| C=CC(NC=Cc1ccc(C#N)cc1)C(=O)OC + chlorine (ClCl) ⇌ C=CC(Cl)(NC=Cc1ccc(C#N)cc1)C(=O)OC + hydrogen chloride (Cl) | -28.8 | -28.1 |